## Conformers (calculated, isolated molecules, atoms numbered as in the SMILES, hydrogens last, ±0.4 kJ/mol)

### C=C[C@H]1C=CC=CC1=O

conformer	shape	relative energy (kJ/mol)
1	C1-C2-C3-C4 -8°	0.00
2	C1-C2-C3-C4 124°	3.25
3	C1-C2-C3-C4 -133°	5.65

17
C=C[C@H]1C=CC=CC1=O conformer 1, 0.00 kJ/mol
C 0.22 -2.43 -0.17
C 0.63 -1.53 0.72
C 0.86 -0.06 0.44
C 0.76 0.28 -1.01
C -0.19 1.08 -1.50
C -1.19 1.67 -0.62
C -1.17 1.50 0.71
C -0.10 0.72 1.35
O 0.03 0.67 2.56
H 0.07 -3.46 0.12
H 0.03 -2.17 -1.20
H 0.79 -1.81 1.75
H 1.86 0.18 0.80
H 1.50 -0.17 -1.67
H -0.24 1.30 -2.56
H -1.97 2.27 -1.07
H -1.90 1.95 1.37

17
C=C[C@H]1C=CC=CC1=O conformer 2, 3.25 kJ/mol
C -0.44 2.71 -0.65
C -0.46 1.38 -0.63
C 0.18 0.55 0.46
C -0.86 -0.35 1.06
C -0.90 -1.66 0.80
C 0.11 -2.28 -0.04
C 1.17 -1.60 -0.51
C 1.37 -0.19 -0.15
O 2.42 0.38 -0.33
H 0.05 3.28 0.13
H -0.91 3.26 -1.45
H -0.95 0.83 -1.42
H 0.58 1.23 1.21
H -1.62 0.12 1.67
H -1.69 -2.28 1.21
H 0.01 -3.33 -0.27
H 1.95 -2.06 -1.10

17
C=C[C@H]1C=CC=CC1=O conformer 3, 5.65 kJ/mol
C -0.85 -2.21 0.72
C -1.36 -1.08 0.26
C -0.68 -0.10 -0.68
C -0.86 1.28 -0.12
C 0.17 2.00 0.36
C 1.52 1.48 0.32
C 1.82 0.30 -0.26
C 0.77 -0.49 -0.92
O 1.04 -1.45 -1.62
H 0.13 -2.57 0.43
H -1.43 -2.83 1.40
H -2.36 -0.78 0.57
H -1.18 -0.16 -1.65
H -1.87 1.66 -0.06
H -0.00 2.97 0.80
H 2.31 2.07 0.77
H 2.82 -0.08 -0.32

### CC[C@H]1C=CC=CC1=O

conformer	shape	relative energy (kJ/mol)
1	C1-C2-C3-C4 -64°	0.00
2	C1-C2-C3-C4 64°	2.28
3	C1-C2-C3-C4 170°	3.15

19
CC[C@H]1C=CC=CC1=O conformer 1, 0.00 kJ/mol
C 1.52 -1.44 0.15
C 0.04 -1.72 0.39
C -0.84 -0.47 0.22
C -0.52 0.58 1.24
C -0.22 1.84 0.91
C -0.19 2.26 -0.49
C -0.46 1.40 -1.50
C -0.78 -0.00 -1.23
O -1.00 -0.78 -2.14
H 2.11 -2.35 0.30
H 1.69 -1.09 -0.86
H 1.89 -0.68 0.84
H -0.32 -2.48 -0.31
H -0.11 -2.11 1.40
H -1.88 -0.79 0.37
H -0.54 0.27 2.28
H 0.00 2.57 1.67
H 0.05 3.29 -0.71
H -0.43 1.71 -2.53

19
CC[C@H]1C=CC=CC1=O conformer 2, 2.28 kJ/mol
C -1.32 2.19 0.55
C -0.04 1.53 0.08
C 0.13 0.08 0.59
C -0.93 -0.82 0.04
C -0.64 -1.89 -0.72
C 0.74 -2.24 -1.02
C 1.78 -1.53 -0.54
C 1.56 -0.37 0.33
O 2.49 0.24 0.82
H -1.40 2.16 1.64
H -2.21 1.70 0.13
H -1.35 3.23 0.24
H 0.82 2.09 0.45
H 0.02 1.52 -1.01
H 0.02 0.11 1.68
H -1.96 -0.58 0.25
H -1.43 -2.51 -1.12
H 0.92 -3.11 -1.64
H 2.80 -1.79 -0.75

19
CC[C@H]1C=CC=CC1=O conformer 3, 3.15 kJ/mol
C 2.42 -0.83 0.10
C 1.39 0.28 0.25
C -0.01 -0.22 0.72
C -0.84 0.98 1.05
C -1.82 1.41 0.25
C -2.16 0.69 -0.97
C -1.57 -0.48 -1.28
C -0.60 -1.10 -0.37
O -0.26 -2.26 -0.50
H 2.10 -1.58 -0.62
H 2.59 -1.34 1.05
H 3.36 -0.41 -0.24
H 1.73 1.00 0.99
H 1.26 0.82 -0.68
H 0.14 -0.85 1.60
H -0.58 1.53 1.95
H -2.37 2.31 0.49
H -2.92 1.10 -1.62
H -1.85 -1.05 -2.16

### CO[C@H]1C=CC=CC1=O

conformer	shape	relative energy (kJ/mol)
1	C1-O2-C3-C4 153°	0.00
2	C1-O2-C3-C4 -69°	1.46

17
CO[C@H]1C=CC=CC1=O conformer 1, 0.00 kJ/mol
C 0.95 -0.60 -2.49
O 0.96 -0.99 -1.13
C -0.00 -0.34 -0.35
C -0.38 -1.20 0.81
C -0.82 -0.66 1.96
C -0.85 0.79 2.13
C -0.32 1.63 1.23
C 0.38 1.09 0.04
O 1.17 1.75 -0.60
H 1.68 -1.23 -3.00
H 1.21 0.44 -2.61
H -0.04 -0.78 -2.93
H -0.93 -0.20 -0.94
H -0.32 -2.27 0.66
H -1.15 -1.29 2.77
H -1.27 1.18 3.05
H -0.25 2.69 1.39

17
CO[C@H]1C=CC=CC1=O conformer 2, 1.46 kJ/mol
C 0.19 -2.37 -0.08
O 0.39 -1.54 -1.21
C 0.24 -0.18 -0.92
C -1.17 0.22 -0.59
C -1.44 1.27 0.19
C -0.36 2.01 0.83
C 0.92 1.61 0.76
C 1.28 0.37 0.07
O 2.35 -0.19 0.24
H -0.78 -2.19 0.38
H 0.98 -2.23 0.65
H 0.22 -3.39 -0.45
H 0.49 0.35 -1.85
H -1.96 -0.35 -1.08
H -2.46 1.59 0.35
H -0.62 2.89 1.41
H 1.71 2.12 1.30

### COc1ccc([C@H]2C=CC=CC2=O)cc1

conformer	shape	relative energy (kJ/mol)
1	C1-O2-C3-C4 -180°; C5-C6-C7-C8 -39°	0.00
2	C1-O2-C3-C4 180°; C5-C6-C7-C8 -35°	0.02
3	C1-O2-C3-C4 -1°; C5-C6-C7-C8 -37°	0.31

### C[S@](=O)[C@H]1C=CC=CC1=O

conformer	shape	relative energy (kJ/mol)
1	C1-S2-C4-C5 159°	0.00
2	C1-S2-C4-C5 63°	10.45
3	C1-S2-C4-C5 -79°	12.61

18
C[S@](=O)[C@H]1C=CC=CC1=O conformer 1, 0.00 kJ/mol
C -1.30 -0.47 2.41
S 0.28 -0.65 1.59
O 1.27 0.03 2.45
C -0.07 0.56 0.19
C 1.27 0.95 -0.32
C 1.71 0.51 -1.51
C 0.88 -0.33 -2.36
C -0.39 -0.64 -2.03
C -0.99 -0.13 -0.80
O -2.18 -0.28 -0.55
H -1.36 0.55 2.79
H -1.30 -1.18 3.23
H -2.11 -0.68 1.71
H -0.59 1.39 0.67
H 1.89 1.54 0.33
H 2.71 0.76 -1.85
H 1.29 -0.69 -3.29
H -1.03 -1.23 -2.67

18
C[S@](=O)[C@H]1C=CC=CC1=O conformer 2, 10.45 kJ/mol
C 1.12 -2.23 1.10
S 1.58 -0.80 0.10
O 1.85 0.30 1.05
C -0.11 -0.51 -0.67
C -1.09 -0.18 0.39
C -1.41 1.10 0.65
C -0.90 2.18 -0.18
C -0.17 1.94 -1.30
C 0.15 0.57 -1.69
O 0.66 0.29 -2.76
H 0.72 -3.01 0.47
H 2.04 -2.56 1.57
H 0.41 -1.91 1.86
H -0.31 -1.45 -1.19
H -1.50 -0.98 0.99
H -2.07 1.34 1.46
H -1.14 3.19 0.09
H 0.16 2.74 -1.95

18
C[S@](=O)[C@H]1C=CC=CC1=O conformer 3, 12.61 kJ/mol
C -1.18 1.50 0.75
S -2.04 0.36 -0.34
O -3.08 -0.29 0.47
C -0.64 -0.86 -0.62
C 0.27 -0.26 -1.63
C 1.51 0.14 -1.30
C 2.03 -0.05 0.04
C 1.31 -0.68 1.00
C -0.01 -1.25 0.70
O -0.59 -1.99 1.47
H -1.04 1.00 1.71
H -1.84 2.35 0.87
H -0.24 1.80 0.31
H -1.21 -1.71 -1.01
H -0.11 -0.11 -2.63
H 2.15 0.60 -2.04
H 3.02 0.31 0.27
H 1.70 -0.85 1.99

### N[C@H]1C=CC=CC1=O

conformer	shape	relative energy (kJ/mol)
1	H9-N1-C2-C3 -175°	0.00
2	H9-N1-C2-C3 83°	4.39
3	H9-N1-C2-C3 65°	19.74

15
N[C@H]1C=CC=CC1=O conformer 1, 0.00 kJ/mol
N -1.96 0.49 1.04
C -0.83 -0.24 0.50
C -0.83 -0.23 -0.99
C 0.31 -0.26 -1.70
C 1.60 -0.23 -1.03
C 1.72 -0.08 0.31
C 0.52 0.13 1.13
O 0.57 0.55 2.27
H -1.87 0.53 2.05
H -1.91 1.46 0.73
H -0.96 -1.29 0.79
H -1.80 -0.25 -1.48
H 0.29 -0.29 -2.78
H 2.49 -0.31 -1.64
H 2.67 0.01 0.80

15
N[C@H]1C=CC=CC1=O conformer 2, 4.39 kJ/mol
N 2.14 0.50 0.41
C 0.73 0.16 0.56
C -0.18 1.28 0.18
C -1.38 1.04 -0.37
C -1.79 -0.32 -0.71
C -0.95 -1.37 -0.59
C 0.44 -1.15 -0.15
O 1.31 -1.99 -0.30
H 2.47 1.01 1.22
H 2.66 -0.36 0.34
H 0.46 -0.09 1.61
H 0.14 2.28 0.41
H -2.06 1.85 -0.60
H -2.78 -0.47 -1.10
H -1.22 -2.36 -0.91

15
N[C@H]1C=CC=CC1=O conformer 3, 19.74 kJ/mol
N -1.06 -1.27 -1.27
C 0.21 -0.86 -0.64
C 0.59 0.54 -1.01
C 0.53 1.55 -0.13
C 0.14 1.32 1.25
C -0.11 0.09 1.73
C 0.06 -1.09 0.87
O 0.08 -2.22 1.33
H -0.94 -1.31 -2.27
H -1.77 -0.57 -1.09
H 0.97 -1.57 -0.97
H 0.86 0.72 -2.04
H 0.76 2.56 -0.44
H 0.06 2.18 1.91
H -0.37 -0.09 2.76